Calculated positions (Å), displacements from the relaxed shape (Å), forces (eV/Å, ±0.009) and work on the way back, half of force times distance (eV), distorted molecules. Atoms in the order of the SMILES, hydrogens last

**C=CC/C=C/COS(C)(=O)=O**

23
positions, displacements, forces, work
C 3.740 -0.585 2.766 0.077 -0.122 0.001 0.884 5.672 -3.755 0.314
C 2.732 -0.648 1.881 -0.095 0.138 0.101 0.659 -4.036 -0.798 0.350
C 2.792 -0.210 0.472 -0.008 -0.096 0.035 -1.842 7.163 3.676 0.272
C 1.426 0.619 0.216 -0.062 0.049 0.020 5.265 -4.066 -0.097 0.264
C 0.554 0.268 -0.639 -0.098 0.005 0.157 4.362 -6.612 -6.299 0.725
C -0.567 0.925 -0.928 0.068 -0.046 0.088 -5.207 0.744 -2.129 0.288
O -1.727 0.026 -0.935 -0.030 0.044 -0.055 4.118 -2.403 2.443 0.182
S -3.071 0.476 -1.204 0.063 -0.023 0.088 -6.831 3.387 -9.181 0.658
C -3.959 -1.088 -0.928 0.055 -0.115 0.001 -4.551 9.486 0.962 0.670
O -3.582 1.583 -0.425 -0.048 0.045 -0.025 0.953 -1.599 0.445 0.064
O -3.218 0.818 -2.821 -0.055 0.074 -0.124 0.982 -1.660 6.360 0.483
H 4.429 0.387 2.592 0.026 0.070 -0.047 -0.995 -2.559 0.525 0.115
H 3.585 -0.850 3.712 -0.048 0.124 -0.004 -0.092 -1.652 3.618 0.107
H 2.128 -1.558 1.951 0.034 0.012 0.015 -0.705 0.530 0.692 0.004
H 3.634 0.504 0.506 0.021 -0.109 0.119 -0.267 -0.017 -0.749 0.046
H 2.891 -0.829 -0.277 -0.076 0.022 0.075 0.524 -3.788 -3.366 0.188
H 1.190 1.330 0.846 -0.023 -0.021 -0.052 -0.868 3.662 3.423 0.117
H 0.918 -0.575 -1.647 0.017 -0.051 -0.148 -1.067 2.149 3.430 0.318
H -0.794 1.401 -1.817 -0.095 0.010 0.204 1.092 0.906 -2.561 0.309
H -0.707 1.649 -0.267 0.089 -0.107 0.012 -1.196 3.011 3.443 0.194
H -3.813 -1.175 0.038 0.089 0.021 -0.089 0.426 -1.522 4.659 0.204
H -5.060 -0.739 -1.149 -0.005 0.030 0.021 1.986 -0.535 0.747 0.005
H -3.813 -1.758 -1.551 -0.187 0.015 -0.001 2.368 -6.258 -5.490 0.266

Sum of the work: 6.142 eV. Energy above the relaxed shape: 6.470 eV

**OCCCC[C@H](O)Cl**

19
positions, displacements, forces, work
O 2.797 0.791 -0.569 -0.021 -0.044 -0.011 2.228 0.471 1.866 0.044
C 2.574 -0.483 0.116 0.050 -0.052 0.095 -6.392 4.114 -7.178 0.608
C 1.014 -0.759 -0.468 -0.120 0.073 -0.050 5.600 -4.267 3.352 0.576
C 0.011 0.124 0.129 -0.048 0.011 0.030 4.988 4.401 -0.190 0.098
C -1.182 -0.301 -0.385 0.148 0.011 -0.027 -9.446 -1.951 -0.198 0.707
C -2.442 0.697 0.267 -0.044 0.071 0.121 2.855 -0.821 -7.206 0.528
O -2.441 0.478 1.523 -0.009 -0.090 -0.007 -3.288 3.221 5.259 0.149
Cl -4.045 0.079 -0.554 -0.036 -0.070 -0.010 0.798 0.688 0.441 0.041
H 3.642 1.082 -0.138 -0.056 -0.015 0.147 -1.144 0.201 -1.031 0.045
H 3.166 -1.083 -0.367 -0.084 0.097 -0.059 3.398 -4.073 -1.272 0.303
H 2.417 -0.346 1.047 -0.148 0.025 -0.066 0.084 0.353 6.617 0.220
H 1.204 -0.886 -1.513 0.094 -0.022 -0.003 -0.770 0.577 -0.752 0.041
H 0.996 -1.874 -0.038 0.059 -0.028 0.023 -0.980 1.973 -0.964 0.068
H 0.014 0.155 1.196 -0.074 0.015 0.006 0.192 -0.521 0.827 0.009
H 0.373 1.299 -0.116 0.100 0.175 0.135 -1.323 -2.849 0.140 0.306
H -1.539 -1.435 -0.038 0.028 -0.121 -0.042 1.127 2.815 -0.575 0.142
H -1.370 -0.336 -1.474 0.011 -0.003 -0.027 0.554 0.395 0.475 0.004
H -2.167 1.759 -0.218 0.083 0.116 -0.003 -1.221 -1.912 1.498 0.164
H -3.161 1.190 1.941 -0.069 0.002 0.092 2.739 -2.814 -1.114 0.149

Sum of the work: 4.200 eV. Energy above the relaxed shape: 4.441 eV

**C=C[C@H](O/C=C/NC(C)=O)OC(C)=O**

27
positions, displacements, forces, work
C 3.490 -2.950 -0.742 -0.004 0.029 -0.003 -0.269 -0.188 0.661 0.003
C 2.613 -2.474 0.117 0.012 -0.020 0.023 -1.823 1.422 -2.243 0.051
C 1.480 -1.521 -0.441 -0.057 0.003 -0.071 2.134 -2.298 6.694 0.302
O 1.680 -0.347 0.349 0.060 0.006 -0.042 -0.319 -0.766 -0.402 0.003
C 0.866 0.644 -0.043 0.070 -0.012 0.007 -2.348 2.289 -1.598 0.102
C 0.125 1.388 0.824 -0.009 -0.017 -0.005 1.090 -0.231 -2.666 -0.004
N -0.668 2.519 0.424 -0.020 0.021 -0.028 2.445 -4.236 8.166 0.183
C -1.368 3.196 1.307 -0.007 -0.035 -0.056 -0.661 0.438 4.349 0.127
C -2.166 4.353 0.776 -0.029 -0.035 -0.012 1.420 0.035 1.692 0.031
O -1.314 2.932 2.553 0.036 -0.045 0.001 -0.350 0.741 -3.262 0.025
O 0.239 -2.135 -0.141 -0.034 0.020 -0.019 1.055 -0.051 0.133 0.020
C -0.711 -1.988 -1.079 0.003 -0.046 -0.055 -2.646 -1.507 5.531 0.121
C -2.029 -2.544 -0.517 -0.047 0.054 0.053 3.888 -3.569 -1.693 0.233
O -0.613 -1.335 -2.015 -0.036 -0.021 0.026 0.740 2.501 -4.995 0.105
H 3.506 -2.776 -1.771 0.023 -0.034 0.024 -0.264 0.572 -1.398 0.030
H 4.207 -3.627 -0.414 -0.051 0.031 -0.024 1.308 -1.001 0.601 0.056
H 2.643 -2.735 1.140 0.041 -0.054 -0.011 -0.257 0.025 0.913 0.011
H 1.595 -1.374 -1.413 -0.012 -0.069 0.022 0.320 0.942 -4.214 0.081
H 0.729 0.784 -1.162 -0.019 -0.015 -0.039 0.421 -0.207 1.333 0.028
H 0.288 1.141 1.815 0.115 -0.083 -0.076 -0.406 0.254 1.994 0.110
H -0.726 2.678 -0.435 -0.012 -0.062 0.085 -0.705 1.797 -8.902 0.430
H -2.267 4.403 -0.248 -0.039 0.057 0.048 -0.341 -0.275 -2.278 0.056
H -1.641 5.252 1.058 -0.007 -0.061 -0.007 0.243 0.325 0.256 0.012
H -3.087 4.383 1.271 0.040 -0.014 0.034 -1.375 -0.041 0.556 0.018
H -1.841 -3.654 -0.402 -0.038 -0.001 -0.025 -0.283 0.997 -0.006 -0.005
H -2.264 -2.214 0.412 0.038 -0.073 0.047 -0.673 1.444 2.509 0.007
H -2.717 -2.456 -1.257 0.028 0.017 0.071 -2.343 0.589 -1.730 0.089

Sum of the work: 2.223 eV. Energy above the relaxed shape: 2.152 eV

**CN(C)[C@H]1O[C@H]1[C@@H]1CO1**

20
positions, displacements, forces, work
C -1.348 2.150 -0.456 0.000 0.000 0.000 0.067 0.017 0.031 0.000
N -0.724 0.836 -0.489 0.000 0.000 0.000 0.187 -0.374 -0.040 0.000
C -0.663 0.307 -1.843 0.000 0.000 0.000 -0.035 0.013 -0.021 0.000
C 0.584 0.898 0.064 0.000 0.000 0.000 1.157 -0.826 0.939 0.000
O 0.665 0.910 1.480 0.000 0.000 0.000 0.966 -0.569 -0.608 0.000
C 1.256 -0.273 0.782 0.129 -0.018 0.003 -10.419 1.720 -0.450 0.688
C 0.318 -1.485 0.964 0.000 0.000 0.000 1.855 0.611 -0.071 0.000
C 0.891 -2.635 1.659 0.000 0.000 0.000 -0.099 -0.138 0.003 0.000
O 0.806 -2.614 0.230 0.000 0.000 0.000 -0.103 -0.197 0.003 0.000
H -1.376 2.508 0.570 0.000 0.000 0.000 0.002 0.011 0.014 0.000
H -2.368 2.072 -0.826 0.000 0.000 0.000 0.006 -0.023 0.001 0.000
H -0.807 2.883 -1.074 0.000 0.000 0.000 -0.009 -0.012 0.011 0.000
H -0.219 -0.687 -1.829 0.000 0.000 0.000 0.002 0.001 0.009 0.000
H -1.673 0.233 -2.241 0.000 0.000 0.000 0.002 0.001 -0.006 0.000
H -0.074 0.946 -2.518 0.000 0.000 0.000 0.005 -0.001 -0.005 0.000
H 1.278 1.595 -0.413 0.000 0.000 0.000 -0.079 0.184 0.000 0.000
H 2.202 -0.403 0.797 0.000 0.000 0.000 6.334 -0.700 0.228 0.000
H -0.755 -1.347 0.946 0.000 0.000 0.000 0.166 0.327 -0.055 0.000
H 1.897 -2.563 2.054 0.000 0.000 0.000 -0.021 -0.017 0.021 0.000
H 0.234 -3.344 2.144 0.000 0.000 0.000 0.018 -0.029 -0.004 0.000

Sum of the work: 0.688 eV. Energy above the relaxed shape: 0.639 eV

**CC#C/C(C)=C\OC**

18
positions, displacements, forces, work
C -2.992 1.859 -0.190 0.052 -0.001 -0.040 -2.765 -1.814 -2.757 0.016
C -1.778 1.060 -0.409 0.004 -0.100 -0.037 5.575 -3.652 -1.047 -0.213
C -0.697 0.306 -0.639 0.037 -0.275 -0.109 -19.141 9.377 2.961 1.805
C 0.480 0.055 -0.748 -0.028 0.133 0.023 11.803 -2.783 -5.365 0.412
C 1.279 0.164 -2.189 0.164 0.129 -0.049 -14.964 -0.124 2.436 1.295
C 1.097 -0.805 -0.017 -0.027 -0.027 -0.211 -0.003 -1.358 7.870 0.812
O 0.676 -0.921 1.466 0.069 -0.004 0.029 -0.897 -0.446 -2.321 0.064
C 1.438 -1.803 2.412 -0.022 -0.203 0.075 6.341 5.594 -10.626 1.036
H -3.129 2.652 -1.064 0.044 -0.009 -0.189 0.247 -1.569 2.104 0.186
H -3.147 2.252 0.797 -0.077 -0.043 -0.050 0.522 0.463 0.305 0.038
H -3.957 1.068 -0.273 -0.070 -0.109 -0.030 2.311 2.059 -0.071 0.192
H 0.485 -0.459 -2.773 0.035 -0.073 0.121 0.977 1.846 0.011 0.050
H 1.336 1.057 -2.433 0.051 -0.022 -0.031 1.308 7.840 -2.592 0.013
H 1.853 -0.479 -2.140 -0.213 0.014 0.047 11.452 -9.587 0.787 1.268
H 2.011 -1.227 -0.134 -0.060 0.047 -0.141 2.630 -1.054 -0.549 0.065
H 0.984 -1.791 3.224 0.055 -0.126 -0.058 -4.011 -0.320 7.119 0.297
H 1.594 -2.677 1.798 -0.089 -0.071 -0.180 0.684 -0.598 0.976 0.097
H 2.474 -0.824 2.426 0.082 0.228 -0.058 -2.068 -3.876 0.760 0.549

Sum of the work: 7.980 eV. Energy above the relaxed shape: 8.537 eV